Conformers (calculated, gas phase, atoms numbered as in the SMILES, hydrogens last, machine-learned potential, ±0.1 kcal/mol)

CN(C)C(C)(C)C[N+](=O)[O-]:

| conformer | shape | relative energy (kcal/mol) |
| --- | --- | --- |
| 1 | C1-N2-C4-C5 175°; N2-C4-C7-N8 -49°; C4-C7-N8-O9 -75° | 0.00 |
| 2 | C1-N2-C4-C5 44°; N2-C4-C7-N8 165°; C4-C7-N8-O9 -95° | 0.30 |
| 3 | C1-N2-C4-C5 -68°; N2-C4-C7-N8 61°; C4-C7-N8-O9 78° | 0.92 |
| 4 | C1-N2-C4-C5 -63°; N2-C4-C7-N8 -97°; C4-C7-N8-O9 -90° | 2.29 |

CSc1c(N(C=O)NCN)cc(C)nc1SCN:

| conformer | shape | relative energy (kcal/mol) |
| --- | --- | --- |
| 1 | C1-S2-C3-C4 -108°; C3-C4-N5-C6 65°; C4-N5-C6-O7 -2°; C4-N5-N8-C9 110°; N5-N8-C9-N10 -68° | 0.00 |
| 2 | C1-S2-C3-C4 -109°; C3-C4-N5-C6 42°; C4-N5-C6-O7 -170°; C4-N5-N8-C9 -116°; N5-N8-C9-N10 -174° | 0.04 |
| 3 | C1-S2-C3-C4 -109°; C3-C4-N5-C6 47°; C4-N5-C6-O7 -178°; C4-N5-N8-C9 -117°; N5-N8-C9-N10 -104°; hydrogen bond N10-H···O7 2.19 Å | 0.60 |
| 4 | C1-S2-C3-C4 -108°; C3-C4-N5-C6 60°; C4-N5-C6-O7 168°; C4-N5-N8-C9 83°; N5-N8-C9-N10 62°; hydrogen bond N8-H···O7 2.15 Å | 1.90 |

CC(=O)Nc1cccc([N+](=O)[O-])c1N(C)C:

| conformer | shape | relative energy (kcal/mol) |
| --- | --- | --- |
| 1 | C1-C2-N4-C5 176°; C2-N4-C5-C6 -7°; C8-C9-N10-O11 130°; C9-C13-N14-C15 96° | 0.00 |
| 2 | C1-C2-N4-C5 178°; C2-N4-C5-C6 -6°; C8-C9-N10-O11 130°; C9-C13-N14-C15 -42° | 0.02 |
| 3 | C1-C2-N4-C5 -180°; C2-N4-C5-C6 7°; C8-C9-N10-O11 49°; C9-C13-N14-C15 -96° | 0.06 |
| 4 | C1-C2-N4-C5 -5°; C2-N4-C5-C6 43°; C8-C9-N10-O11 -129°; C9-C13-N14-C15 -103° | 3.95 |